**Torsional profiles (calculated, isolated molecules, the rest relaxed at each angle, atoms numbered as in the SMILES, hydrogens last, ±0.4 kJ/mol)**

C=CC[C@@H]1CC(=O)N1:

| C2-C3-C4-C5 angle (degrees) | torsional energy (kJ/mol) |
| --- | --- |
| 0 | 17.0 |
| 15 | 12.0 |
| 30 | 7.1 |
| 45 | 4.7 |
| 60 | 4.8 |
| 75 | 8.8 |
| 90 | 14.6 |
| 105 | 17.9 |
| 120 | 15.8 |
| 135 | 9.4 |
| 150 | 3.0 |
| 165 | 0.3 |
| 180 | 2.2 |
| 195 | 7.5 |
| 210 | 13.6 |
| 225 | 16.9 |
| 240 | 14.5 |
| 255 | 8.2 |
| 270 | 2.4 |
| 285 | 0.0 |
| 300 | 2.3 |
| 315 | 8.4 |
| 330 | 15.1 |
| 345 | 18.6 |

O=C=C/C=C/[SiH3]:

| C2-C3-C4-C5 angle (degrees) | torsional energy (kJ/mol) |
| --- | --- |
| 0 | 5.6 |
| 15 | 6.2 |
| 30 | 8.2 |
| 45 | 11.8 |
| 60 | 16.9 |
| 75 | 22.6 |
| 90 | 27.0 |
| 105 | 27.1 |
| 120 | 21.4 |
| 135 | 13.4 |
| 150 | 6.3 |
| 165 | 1.6 |
| 180 | 0.0 |
| 195 | 1.6 |
| 210 | 6.3 |
| 225 | 13.4 |
| 240 | 21.4 |
| 255 | 27.1 |
| 270 | 27.0 |
| 285 | 22.6 |
| 300 | 16.9 |
| 315 | 11.8 |
| 330 | 8.2 |
| 345 | 6.2 |

OCC1CCCC1:

| O1-C2-C3-C4 angle (degrees) | torsional energy (kJ/mol) |
| --- | --- |
| 0 | 21.0 |
| 15 | 17.4 |
| 30 | 10.2 |
| 45 | 4.0 |
| 60 | 0.0 |
| 75 | 0.8 |
| 90 | 5.8 |
| 105 | 12.2 |
| 120 | 16.2 |
| 135 | 14.9 |
| 150 | 8.5 |
| 165 | 2.7 |
| 180 | 1.1 |
| 195 | 2.7 |
| 210 | 8.5 |
| 225 | 14.9 |
| 240 | 16.2 |
| 255 | 12.2 |
| 270 | 5.8 |
| 285 | 0.8 |
| 300 | 0.0 |
| 315 | 4.0 |
| 330 | 10.2 |
| 345 | 17.4 |

NCc1ccno1:

| N1-C2-C3-C4 angle (degrees) | torsional energy (kJ/mol) |
| --- | --- |
| 0 | 0.9 |
| 15 | 0.0 |
| 30 | 0.8 |
| 45 | 2.9 |
| 60 | 4.7 |
| 75 | 5.1 |
| 90 | 4.2 |
| 105 | 3.2 |
| 120 | 3.0 |
| 135 | 4.0 |
| 150 | 6.4 |
| 165 | 9.6 |
| 180 | 12.3 |
| 195 | 9.6 |
| 210 | 6.4 |
| 225 | 4.0 |
| 240 | 3.0 |
| 255 | 3.2 |
| 270 | 4.2 |
| 285 | 5.1 |
| 300 | 4.7 |
| 315 | 2.9 |
| 330 | 0.8 |
| 345 | 0.0 |

O=Cc1ccccc1 (benzaldehyde):

| O1-C2-C3-C4 angle (degrees) | torsional energy (kJ/mol) |
| --- | --- |
| 0 | 0.0 |
| 15 | 1.6 |
| 30 | 6.4 |
| 45 | 13.8 |
| 60 | 22.3 |
| 75 | 29.6 |
| 90 | 32.7 |
| 105 | 29.6 |
| 120 | 21.9 |
| 135 | 13.2 |
| 150 | 6.1 |
| 165 | 1.5 |
| 180 | 0.0 |
| 195 | 1.5 |
| 210 | 6.1 |
| 225 | 13.2 |
| 240 | 21.9 |
| 255 | 29.6 |
| 270 | 32.7 |
| 285 | 29.6 |
| 300 | 22.3 |
| 315 | 13.8 |
| 330 | 6.4 |
| 345 | 1.6 |